**Effects of one substituent (calculated, gas phase, 298.15 K, from a machine-learned potential, ±0.03 eV)**

Bond dissociation enthalpy:

{"substituent": "bromo", "molecule": "O=C(OCBr)c1cccc([N+](=O)[O-])c1", "product": "O=C(OCBr)c1[c]ccc([N+](=O)[O-])c1 + [H]", "bond_dissociation_enthalpy_ev": 4.966}
{"substituent": "hydroxymethyl", "molecule": "O=C(OCCO)c1cccc([N+](=O)[O-])c1", "product": "O=C(OCCO)c1[c]ccc([N+](=O)[O-])c1 + [H]", "bond_dissociation_enthalpy_ev": 4.966}
{"substituent": "mercapto", "molecule": "O=C(OCS)c1cccc([N+](=O)[O-])c1", "product": "O=C(OCS)c1[c]ccc([N+](=O)[O-])c1 + [H]", "bond_dissociation_enthalpy_ev": 4.975}
{"substituent": "cyclopropyl", "molecule": "O=C(OCC1CC1)c1cccc([N+](=O)[O-])c1", "product": "O=C(OCC1CC1)c1[c]ccc([N+](=O)[O-])c1 + [H]", "bond_dissociation_enthalpy_ev": 4.975}
{"substituent": "vinyl", "molecule": "C=CCOC(=O)c1cccc([N+](=O)[O-])c1", "product": "C=CCOC(=O)c1[c]ccc([N+](=O)[O-])c1 + [H]", "bond_dissociation_enthalpy_ev": 4.975}
{"substituent": "tert-butyl", "molecule": "CC(C)(C)COC(=O)c1cccc([N+](=O)[O-])c1", "product": "CC(C)(C)COC(=O)c1[c]ccc([N+](=O)[O-])c1 + [H]", "bond_dissociation_enthalpy_ev": 4.976}
{"substituent": "H", "molecule": "COC(=O)c1cccc([N+](=O)[O-])c1", "product": "COC(=O)c1[c]ccc([N+](=O)[O-])c1 + [H]", "bond_dissociation_enthalpy_ev": 4.976}
{"substituent": "acetamido", "molecule": "CC(=O)NCOC(=O)c1cccc([N+](=O)[O-])c1", "product": "CC(=O)NCOC(=O)c1[c]ccc([N+](=O)[O-])c1 + [H]", "bond_dissociation_enthalpy_ev": 4.976}
{"substituent": "isopropyl", "molecule": "CC(C)COC(=O)c1cccc([N+](=O)[O-])c1", "product": "CC(C)COC(=O)c1[c]ccc([N+](=O)[O-])c1 + [H]", "bond_dissociation_enthalpy_ev": 4.977}
{"substituent": "acetoxy", "molecule": "CC(=O)OCOC(=O)c1cccc([N+](=O)[O-])c1", "product": "CC(=O)OCOC(=O)c1[c]ccc([N+](=O)[O-])c1 + [H]", "bond_dissociation_enthalpy_ev": 4.977}
{"substituent": "hydroxy", "molecule": "O=C(OCO)c1cccc([N+](=O)[O-])c1", "product": "O=C(OCO)c1[c]ccc([N+](=O)[O-])c1 + [H]", "bond_dissociation_enthalpy_ev": 4.977}
{"substituent": "acetyl", "molecule": "CC(=O)COC(=O)c1cccc([N+](=O)[O-])c1", "product": "CC(=O)COC(=O)c1[c]ccc([N+](=O)[O-])c1 + [H]", "bond_dissociation_enthalpy_ev": 4.978}
{"substituent": "methoxycarbonyl", "molecule": "COC(=O)COC(=O)c1cccc([N+](=O)[O-])c1", "product": "COC(=O)COC(=O)c1[c]ccc([N+](=O)[O-])c1 + [H]", "bond_dissociation_enthalpy_ev": 4.978}
{"substituent": "carboxy", "molecule": "O=C(O)COC(=O)c1cccc([N+](=O)[O-])c1", "product": "O=C(O)COC(=O)c1[c]ccc([N+](=O)[O-])c1 + [H]", "bond_dissociation_enthalpy_ev": 4.979}
{"substituent": "fluoro", "molecule": "O=C(OCF)c1cccc([N+](=O)[O-])c1", "product": "O=C(OCF)c1[c]ccc([N+](=O)[O-])c1 + [H]", "bond_dissociation_enthalpy_ev": 4.980}
{"substituent": "methylsulfonyl", "molecule": "CS(=O)(=O)COC(=O)c1cccc([N+](=O)[O-])c1", "product": "CS(=O)(=O)COC(=O)c1[c]ccc([N+](=O)[O-])c1 + [H]", "bond_dissociation_enthalpy_ev": 4.980}
{"substituent": "methoxy", "molecule": "COCOC(=O)c1cccc([N+](=O)[O-])c1", "product": "COCOC(=O)c1[c]ccc([N+](=O)[O-])c1 + [H]", "bond_dissociation_enthalpy_ev": 4.981}
{"substituent": "dimethylamino", "molecule": "CN(C)COC(=O)c1cccc([N+](=O)[O-])c1", "product": "CN(C)COC(=O)c1[c]ccc([N+](=O)[O-])c1 + [H]", "bond_dissociation_enthalpy_ev": 4.988}
{"substituent": "amino", "molecule": "NCOC(=O)c1cccc([N+](=O)[O-])c1", "product": "NCOC(=O)c1[c]ccc([N+](=O)[O-])c1 + [H]", "bond_dissociation_enthalpy_ev": 5.009}
{"substituent": "chloro", "molecule": "O=C(OCCl)c1cccc([N+](=O)[O-])c1", "product": "O=C(OCCl)c1[c]ccc([N+](=O)[O-])c1 + [H]", "bond_dissociation_enthalpy_ev": 5.014}

Esterification with methanol with CO:

{"substituent": "isopropenyl", "molecule": "C=C(C)N(Cc1ccccc1)C(=O)O", "product": "C=C(C)N(Cc1ccccc1)C(=O)OC + O", "reaction_enthalpy_ev": -0.197}
{"substituent": "trimethylsilyl", "molecule": "C[Si](C)(C)N(Cc1ccccc1)C(=O)O", "product": "COC(=O)N(Cc1ccccc1)[Si](C)(C)C + O", "reaction_enthalpy_ev": -0.193}
{"substituent": "4-chlorophenyl", "molecule": "O=C(O)N(Cc1ccccc1)c1ccc(Cl)cc1", "product": "COC(=O)N(Cc1ccccc1)c1ccc(Cl)cc1 + O", "reaction_enthalpy_ev": -0.191}
{"substituent": "H", "molecule": "O=C(O)NCc1ccccc1", "product": "COC(=O)NCc1ccccc1 + O", "reaction_enthalpy_ev": -0.183}
{"substituent": "methoxymethyl", "molecule": "COCN(Cc1ccccc1)C(=O)O", "product": "COCN(Cc1ccccc1)C(=O)OC + O", "reaction_enthalpy_ev": -0.179}
{"substituent": "nitro", "molecule": "O=C(O)N(Cc1ccccc1)[N+](=O)[O-]", "product": "COC(=O)N(Cc1ccccc1)[N+](=O)[O-] + O", "reaction_enthalpy_ev": -0.022}

Loss of hydrogen from the alcohol:

{"substituent": "acetyl", "molecule": "CC(=O)CC(CO)c1ccncc1", "product": "CC(=O)CC(C=O)c1ccncc1 + [H][H]", "reaction_enthalpy_ev": 0.737}
{"substituent": "hydroxy", "molecule": "OCC(CO)c1ccncc1", "product": "O=CC(CO)c1ccncc1 + [H][H]", "reaction_enthalpy_ev": 0.738}
{"substituent": "chloromethyl", "molecule": "OCC(CCCl)c1ccncc1", "product": "O=CC(CCCl)c1ccncc1 + [H][H]", "reaction_enthalpy_ev": 0.761}
{"substituent": "carboxymethyl", "molecule": "O=C(O)CCC(CO)c1ccncc1", "product": "O=CC(CCC(=O)O)c1ccncc1 + [H][H]", "reaction_enthalpy_ev": 0.781}
{"substituent": "H", "molecule": "CC(CO)c1ccncc1", "product": "CC(C=O)c1ccncc1 + [H][H]", "reaction_enthalpy_ev": 0.785}
{"substituent": "nitro", "molecule": "O=[N+]([O-])CC(CO)c1ccncc1", "product": "O=CC(C[N+](=O)[O-])c1ccncc1 + [H][H]", "reaction_enthalpy_ev": 0.794}
{"substituent": "methylsulfonyl", "molecule": "CS(=O)(=O)CC(CO)c1ccncc1", "product": "CS(=O)(=O)CC(C=O)c1ccncc1 + [H][H]", "reaction_enthalpy_ev": 0.861}